Bonds broken and formed (calculated, isolated molecules, 298.15 K, bond dissociation enthalpies in kcal/mol, ±0.6 kcal/mol)

O=C(Nc1ccccn1)Nc1c[nH]nn1 + chlorine (ClCl) -> O=C(Nc1cc(Cl)ccn1)Nc1c[nH]nn1 + hydrogen chloride (Cl): ΔH -28.8 kcal/mol
  broken: C-H in O=C(Nc1ccccn1)Nc1c[nH]nn1 112.5, Cl-Cl in chlorine (ClCl) 57.8
  formed: C-Cl in O=C(Nc1cc(Cl)ccn1)Nc1c[nH]nn1 96.1, H-Cl in hydrogen chloride (Cl) 103.0